# Calculated vibrations of CC[Si](C)(C)c1ccc(C(F)F)cc1C(=O)c1cnccn1, C16H18F2N2OSi (gas phase, harmonic)

Vibrational wavenumbers, cm⁻¹: 19, 23, 38, 40, 61, 69, 81, 113, 121, 131, 138, 148, 158, 184, 187, 204, 213, 228, 246, 256, 277, 316, 330, 352, 380, 380, 426, 441, 447, 493, 507, 564, 601, 621, 639, 668, 673, 693, 712, 717, 729, 753, 768, 780, 791, 799, 838, 849, 864, 879, 896, 939, 974, 979, 986, 989, 997, 1001, 1034, 1040, 1071, 1088, 1110, 1128, 1160, 1187, 1197, 1202, 1254, 1267, 1274, 1281, 1284, 1291, 1311, 1315, 1339, 1385, 1405, 1419, 1429, 1442, 1458, 1463, 1466, 1475, 1479, 1500, 1506, 1515, 1516, 1578, 1599, 1616, 1654, 1718, 3019, 3024, 3026, 3029, 3083, 3084, 3098, 3102, 3102, 3104, 3110, 3143, 3181, 3188, 3197, 3206, 3208, 3211
Zero-point energy: 815.1 kJ/mol
Entropy at 298.15 K (vibrations below 60 cm^-1 counted as 60): 662.2 J/(mol K)
Rotational constants (GHz): 0.248, 0.245, 0.141